**Enthalpies of isomers of C17H16F3N3O, computed (isolated molecules, 298.15 K, from a machine-learned potential, ±1.4 kJ/mol)**

isomer	relative enthalpy (kJ/mol)
CNc1c(/C=N\c2cccc(C(F)(F)F)c2)cc2c(c1N)OCC2	27.7
CNc1c(/C=N/c2cccc(C(F)(F)F)c2)cc2c(c1N)OCC2	0.0